Electron affinities of radicals, computed (gas phase, 298.15 K, ±0.6 kcal/mol):

radical: anion, electron affinity (kcal/mol)
- Cc1cccc(NC(=O)[CH]C2CC2)c1: Cc1cccc(NC(=O)[CH-]C2CC2)c1, 38.9
- [CH2]C(=O)NCC(=O)OC(O)C=C: C=CC(O)OC(=O)CNC([CH2-])=O, 44.1
- [CH2]C(=O)Nc1ccccc1CC: [CH2-]C(=O)Nc1ccccc1CC, 44.5
- CC(C)[CH]C(=O)Cc1ccccc1: CC(C)[CH-]C(=O)Cc1ccccc1, 45.4
- C=CC(O)OC(=O)[CH]NC(C)=O: C=CC(O)OC(=O)[CH-]NC(C)=O, 47.6
- [CH2]C(=O)NCSCc1ccc(F)cc1: [CH2-]C(=O)NCSCc1ccc(F)cc1, 47.6
- CC(C)CC(=O)[CH]c1ccccc1: CC(C)CC(=O)[CH-]c1ccccc1, 48.2
- CNC1CCC([CH]C(=O)c2cccnn2)C1: CNC1CCC([CH-]C(=O)c2cccnn2)C1, 50.4
- CCc1ccccc1[N]C(C)=O: CCc1ccccc1[N-]C(C)=O, 61.0
- Cc1cccc([N]C(=O)CC2CC2)c1: Cc1cccc([N-]C(=O)CC2CC2)c1, 61.5
- CC(=O)[N]CSCc1ccc(F)cc1: CC(=O)[N-]CSCc1ccc(F)cc1, 73.0
- C=CC(O)OC(=O)C[N]C(C)=O: C=CC(O)OC(=O)C[N-]C(C)=O, 75.8